Computed binding of pairs of molecules (isolated molecules, best geometry found, against the relaxed molecules far apart, ±0.1 kcal/mol):

| pair | binding energy (kcal/mol) |
| --- | --- |
| F/C=C/Cl with acetylene (C#C) | 2.1 |
| ClC1C=CC=C1 with acetone (CC(C)=O) | 3.8 |
| C[C@@H]1CC[C@@H]1C with uracil (O=c1cc[nH]c(=O)[nH]1) | 3.8 |
| C=COCCCl with methanethiol (CS) | 4.0 |
| C/C=C/CN with formaldehyde (C=O) | 4.0 |
| CC[C@@H]([SiH3])C#N with fluorobenzene (Fc1ccccc1) | 4.6 |
| C[C@@H](Cl)CC=O with phenol (Oc1ccccc1) | 5.8 |
| benzonitrile (N#Cc1ccccc1) with naphthalene (c1ccc2ccccc2c1) | 6.8 |
| guanidinium (NC(N)=[NH2+]) with cyclopentane (C1CCCC1) | 7.6 |
| acetaldehyde (CC=O) with dimethyl sulfone (CS(C)(=O)=O) | 7.7 |
| C=C[C@@H](Br)CC with 2-pyridone (O=c1cccc[nH]1) | 8.5 |
| ClC(Cl)[C@@H]1CO1 with 2-pyridone (O=c1cccc[nH]1) | 12.7 |

10
F/C=C/Cl and C#C, binding energy 2.1 kcal/mol
F -0.99 -2.77 -0.03
C 0.24 -2.32 0.21
C 0.48 -1.01 0.24
Cl 2.07 -0.43 0.55
H 0.97 -3.09 0.37
H -0.28 -0.26 0.07
C -0.02 2.42 -0.31
C -1.22 2.52 -0.39
H 1.03 2.32 -0.25
H -2.28 2.62 -0.46

21
ClC1C=CC=C1 and CC(C)=O, binding energy 3.8 kcal/mol
Cl -0.54 2.03 3.32
C -0.51 1.39 1.64
C 0.21 2.31 0.70
C -0.61 2.62 -0.32
C -1.91 1.98 -0.10
C -1.88 1.28 1.05
H -0.01 0.42 1.70
H 1.23 2.63 0.85
H -0.36 3.24 -1.16
H -2.76 2.06 -0.77
H -2.67 0.71 1.50
C 0.22 -1.13 -1.29
C 0.98 -1.88 -0.23
C 1.74 -3.10 -0.68
O 0.99 -1.52 0.93
H -0.30 -0.28 -0.87
H 0.90 -0.79 -2.07
H -0.50 -1.80 -1.77
H 1.06 -3.81 -1.15
H 2.24 -3.56 0.16
H 2.48 -2.82 -1.44